Conformers (calculated, isolated molecules, atoms numbered as in the SMILES, hydrogens last, ±0.1 kcal/mol)

**C1CCNNCC1**

conformer: shape, ΔE (kcal/mol)
1: differs in other angles, 0.00
2: differs in other angles, 0.95
3: differs in other angles, 1.40
4: differs in other angles, 2.59

**CC[C@@]12CC[C@@H]1CC[C@@](NC(=O)C1CCCCC1)(OC)C2**

1: C1-C2-C3-C4 64°; C8-C9-N10-C11 -160°; C9-N10-C11-O12 1°; N10-C11-C13-C14 154°; C8-C9-O19-C20 -172°; C2 on C3 axial; C4 on C3 axial; C5 on C6 axial; N10 on C9 equatorial; O19 on C9 axial; C11 on C13 axial, 0.00
2: C1-C2-C3-C4 74°; C8-C9-N10-C11 39°; C9-N10-C11-O12 -4°; N10-C11-C13-C14 121°; C8-C9-O19-C20 -71°, 2.22
3: C1-C2-C3-C4 -165°; C8-C9-N10-C11 -180°; C9-N10-C11-O12 171°; N10-C11-C13-C14 120°; C8-C9-O19-C20 -58°, 2.24
4: C1-C2-C3-C4 62°; C8-C9-N10-C11 -61°; C9-N10-C11-O12 15°; N10-C11-C13-C14 -145°; C8-C9-O19-C20 -51°, 4.28
5: C1-C2-C3-C4 -56°; C8-C9-N10-C11 -162°; C9-N10-C11-O12 5°; N10-C11-C13-C14 -150°; C8-C9-O19-C20 -171°, 5.63